Electron affinities of radicals, computed (isolated molecules, 298.15 K, machine-learned potential, ±0.5 kcal/mol)

| radical | anion | electron affinity (kcal/mol) |
| --- | --- | --- |
| [NH]Cc1ccc(CN)[nH]1 | [NH-]Cc1ccc(CN)[nH]1 | 28.5 |
| NCC1=CC=C(CN)[N]1 | NCc1ccc(CN)[n-]1 | 53.8 |
| [CH2]C(=O)Nc1c[nH]c(-c2ccccc2)n1 | [CH2-]C(=O)Nc1c[nH]c(-c2ccccc2)n1 | 40.6 |
| CC(=O)[N]c1c[nH]c(-c2ccccc2)n1 | CC(=O)[N-]c1c[nH]c(-c2ccccc2)n1 | 57.4 |
| CC(=O)NC1=C[N]C(c2ccccc2)=N1 | CC(=O)Nc1c[n-]c(-c2ccccc2)n1 | 60.8 |
| [C]#CCC(O)=CN(C)C | [C-]#CCC(O)=CN(C)C | 75.4 |
| C#CCC([O])=CN(C)C | C#CCC([O-])=CN(C)C | 30.1 |
| [CH2]C(=O)NCNC(=O)OCBr | [CH2-]C(=O)NCNC(=O)OCBr | 47.7 |
| CC(=O)[N]CNC(=O)OCBr | CC(=O)[N-]CNC(=O)OCBr | 77.8 |
| CC(=O)NC[N]C(=O)OCBr | CC(=O)NC[N-]C(=O)OCBr | 83.2 |
| CS[CH]C(=O)C=CCC(N)=O | CS[CH-]C(=O)C=CCC(N)=O | 49.8 |
| CSCC(=O)C=C[CH]C(N)=O | CSCC(=O)C=C[CH-]C(N)=O | 59.4 |
| CSCC(=O)C=CCC([NH])=O | CSCC(=O)C=CCC([NH-])=O | 76.2 |
| C=C[C]1CC(C(C)C)OC1=O | C=C[C-]1CC(C(C)C)OC1=O | 43.3 |